Calculated conformers (isolated molecules, atoms numbered as in the SMILES, hydrogens last, ±0.1 kcal/mol):

**CN[C@H](C[C@H]1CCC[C@@H]([Si](C)(C)C)C1)CN1CC[C@@H]2CNCC[C@@H]21**

conformer	shape	energy above the lowest (kcal/mol)
1	C1-N2-C3-C4 69°; N2-C3-C4-C5 83°; C3-C4-C5-C6 172°; C8-C9-Si10-C11 -172°; N2-C3-C15-N16 -52°; C4 on C5 equatorial; Si10 on C9 equatorial; C18 on C19 axial; N16 on C24 equatorial	0.00
2	C1-N2-C3-C4 -70°; N2-C3-C4-C5 178°; C3-C4-C5-C6 176°; C8-C9-Si10-C11 60°; N2-C3-C15-N16 -156°	0.95
3	C1-N2-C3-C4 -61°; N2-C3-C4-C5 -43°; C3-C4-C5-C6 171°; C8-C9-Si10-C11 62°; N2-C3-C15-N16 175°	1.32
4	C1-N2-C3-C4 68°; N2-C3-C4-C5 55°; C3-C4-C5-C6 60°; C8-C9-Si10-C11 -57°; N2-C3-C15-N16 -46°; C4 on C5 equatorial; Si10 on C9 equatorial; C18 on C19 axial; N16 on C24 equatorial	1.33
5	C1-N2-C3-C4 52°; N2-C3-C4-C5 51°; C3-C4-C5-C6 62°; C8-C9-Si10-C11 -57°; N2-C3-C15-N16 -70°; C4 on C5 equatorial; Si10 on C9 equatorial; C18 on C19 axial; N16 on C24 equatorial	1.71

**CN[C@H](C/C=N/O)O[C@H]1C[C@H]2[C@@H]1COC[C@H]2OC**

conformer	shape	energy above the lowest (kcal/mol)
1	C1-N2-C3-C4 60°; N2-C3-C4-C5 52°; C3-C4-C5-N6 -126°; C5-N6-O7-H27 -180°; N2-C3-O8-C9 -71°	0.00
2	C1-N2-C3-C4 -75°; N2-C3-C4-C5 -64°; C3-C4-C5-N6 100°; C5-N6-O7-H27 -178°; N2-C3-O8-C9 -58°	0.07
3	C1-N2-C3-C4 -173°; N2-C3-C4-C5 -71°; C3-C4-C5-N6 -125°; C5-N6-O7-H27 180°; N2-C3-O8-C9 -164°	0.60
4	C1-N2-C3-C4 59°; N2-C3-C4-C5 51°; C3-C4-C5-N6 -127°; C5-N6-O7-H27 -179°; N2-C3-O8-C9 -170°	0.61
5	C1-N2-C3-C4 -179°; N2-C3-C4-C5 60°; C3-C4-C5-N6 -127°; C5-N6-O7-H27 -179°; N2-C3-O8-C9 -149°	0.61

**CN[C@H](C/C=N/O)O[C@H]1C[C@@H]2[C@@H]1COC[C@@H]2OC**

conformer	shape	energy above the lowest (kcal/mol)
1	C1-N2-C3-C4 65°; N2-C3-C4-C5 -80°; C3-C4-C5-N6 129°; C5-N6-O7-H27 -180°; N2-C3-O8-C9 -69°; C10 on C11 equatorial; C9 on C12 equatorial; O17 on C16 axial	0.00
2	C1-N2-C3-C4 -74°; N2-C3-C4-C5 -64°; C3-C4-C5-N6 102°; C5-N6-O7-H27 -178°; N2-C3-O8-C9 -60°	0.35
3	C1-N2-C3-C4 -173°; N2-C3-C4-C5 -61°; C3-C4-C5-N6 -116°; C5-N6-O7-H27 180°; N2-C3-O8-C9 -164°	0.58
4	C1-N2-C3-C4 177°; N2-C3-C4-C5 176°; C3-C4-C5-N6 132°; C5-N6-O7-H27 -180°; N2-C3-O8-C9 62°	0.64
5	C1-N2-C3-C4 64°; N2-C3-C4-C5 169°; C3-C4-C5-N6 128°; C5-N6-O7-H27 180°; N2-C3-O8-C9 -75°	1.02